Computed geometry of CO[C@H]([C@H](c1cnnnc1)C(C)(C)C)[C@]1(OC)CCSCO[C@@H]1F, C16H26FN3O3S (gas phase, Å, at the energy minimum)

50
CO[C@H]([C@H](c1cnnnc1)C(C)(C)C)[C@]1(OC)CCSCO[C@@H]1F C16H26FN3O3S
C -0.598 -0.829 -2.745
O -0.523 0.141 -1.713
C -0.025 -0.342 -0.483
C -0.938 0.005 0.737
C -0.928 -1.160 1.693
C -1.263 -2.462 1.359
N -1.240 -3.469 2.237
N -0.875 -3.245 3.486
N -0.522 -2.032 3.885
C -0.549 -1.020 3.019
C -2.386 0.522 0.461
C -3.087 0.703 1.812
C -3.233 -0.423 -0.388
C -2.319 1.902 -0.199
C 1.404 0.229 -0.260
O 1.875 -0.092 1.049
C 2.292 -1.429 1.310
C 1.381 1.758 -0.300
C 2.744 2.445 -0.441
S 3.206 2.842 -2.146
C 3.441 1.177 -2.790
O 2.350 0.318 -2.524
C 2.412 -0.305 -1.292
F 2.198 -1.650 -1.514
H 0.389 -1.163 -3.059
H -1.096 -0.347 -3.582
H -1.188 -1.693 -2.428
H 0.057 -1.428 -0.550
H -0.464 0.823 1.283
H -1.555 -2.747 0.356
H -0.233 -0.062 3.415
H -2.498 1.332 2.483
H -4.050 1.189 1.659
H -3.271 -0.248 2.311
H -2.812 -0.565 -1.380
H -3.357 -1.394 0.090
H -4.231 0.003 -0.507
H -1.857 1.862 -1.181
H -3.329 2.302 -0.304
H -1.753 2.597 0.425
H 2.422 -1.490 2.386
H 3.240 -1.659 0.822
H 1.553 -2.166 0.999
H 0.726 2.083 -1.105
H 0.945 2.079 0.646
H 2.706 3.421 0.041
H 3.539 1.885 0.054
H 4.359 0.740 -2.390
H 3.525 1.275 -3.868
H 3.416 -0.214 -0.869

Rotational constants (GHz): 0.366, 0.163, 0.145